Computed reaction enthalpies from bond strengths (gas phase, 298.15 K, bond dissociation enthalpies in kJ/mol, machine-learned potential, ±1.9 kJ/mol):

CSc1ncsn1 + hydrogen fluoride (F) → fluoromethane (CF) + Sc1ncsn1: ΔH 59.6 kJ/mol
  broken: C-S in CSc1ncsn1 316.2, F-H in hydrogen fluoride (F) 570.3
  formed: C-F in fluoromethane (CF) 461.5, S-H in Sc1ncsn1 365.4